A molecule relaxed and distorted, calculated positions (Å). Atoms in the order of the SMILES, hydrogens last

CC(=O)OCC=C=CB(O)O

0.226 eV higher:
atom x y z
C1 1.867 -1.757 0.290
C2 0.452 -1.573 -0.141
O3 0.111 -1.280 -1.232
O4 -0.364 -1.705 0.902
C5 -1.739 -1.450 0.667
C6 -2.075 -0.007 0.532
C7 -1.146 0.913 0.644
C8 -0.211 1.849 0.643
B9 0.469 2.317 -0.753
O10 1.102 3.535 -0.763
O11 0.570 1.514 -1.846
H12 2.487 -2.029 -0.541
H13 1.936 -2.476 1.096
H14 2.279 -0.808 0.684
H15 -2.304 -1.902 1.496
H16 -2.057 -1.958 -0.262
H17 -3.091 0.274 0.438
H18 0.037 2.325 1.531
H19 1.501 3.651 -1.618
H20 0.187 0.628 -1.735

Relaxed:
atom x y z
C1 1.886 -1.746 0.310
C2 0.460 -1.565 -0.103
O3 0.091 -1.291 -1.221
O4 -0.378 -1.720 0.933
C5 -1.757 -1.464 0.655
C6 -2.056 0.005 0.556
C7 -1.143 0.935 0.628
C8 -0.200 1.845 0.602
B9 0.486 2.275 -0.740
O10 1.095 3.495 -0.758
O11 0.511 1.511 -1.860
H12 2.476 -2.033 -0.554
H13 1.973 -2.479 1.106
H14 2.249 -0.789 0.683
H15 -2.296 -1.920 1.482
H16 -2.036 -1.961 -0.275
H17 -3.093 0.274 0.389
H18 0.071 2.341 1.529
H19 1.493 3.670 -1.614
H20 0.169 0.616 -1.749